Electron affinities of radicals, calculated (isolated molecules, 298.15 K, ±2 kJ/mol)

radical: anion, electron affinity (kJ/mol)
O=C([CH]c1ccccc1)C=C[N+](=O)[O-]: O=C(C=C[N+](=O)[O-])[CH-]c1ccccc1, 288.9
N#CC1=N[N]C(c2ccc(C#N)cc2)=C1: N#Cc1ccc(-c2cc(C#N)n[n-]2)cc1, 400.3
CSCC=N[CH]C=O: CSCC=N[CH-]C=O, 208.5
[NH]C(=O)c1ccc2nc(N)[nH]c2c1: [NH-]C(=O)c1ccc2nc(N)[nH]c2c1, 283.2
[NH]c1nc2ccc(C(N)=O)cc2[nH]1: [NH-]c1nc2ccc(C(N)=O)cc2[nH]1, 251.1
NC(=O)c1ccc2c(c1)[N]C(N)=N2: NC(=O)c1ccc2nc(N)[n-]c2c1, 288.3
CCC[N]C(=O)CC1CC1: CCC[N-]C(=O)CC1CC1, 262.5
CCCNC(=O)[CH]C1CC1: CCCNC(=O)[CH-]C1CC1, 129.3
N#C[CH]C(=O)CC(O)c1ccco1: N#C[CH-]C(=O)CC(O)c1ccco1, 323.3
N#CCC(=O)[CH]C(O)c1ccco1: N#CCC(=O)[CH-]C(O)c1ccco1, 286.6
N#CCC(=O)CC([O])c1ccco1: N#CCC(=O)CC([O-])c1ccco1, 320.5
COC(=O)[C]1CC(CO)CCC1=O: COC(=O)[C-]1CC(CO)CCC1=O, 250.4
COC(=O)C1CC(C[O])CCC1=O: COC(=O)C1CC(C[O-])CCC1=O, 220.7
COC(=O)C1CC(CO)C[CH]C1=O: COC(=O)C1CC(CO)C[CH-]C1=O, 192.2